**Conformers (calculated, gas phase, atoms numbered as in the SMILES, hydrogens last, ±0.4 kJ/mol)**

CC(C)(C)[C@H]1CCC=C[C@@H]1C(=O)O:

conformer,shape,ΔE (kJ/mol)
1,C1-C2-C5-C6 -53°; C9-C10-C11-O12 -92°; C10-C11-O13-H31 -176°,0.0
2,C1-C2-C5-C6 -52°; C9-C10-C11-O12 94°; C10-C11-O13-H31 176°,3.6
3,C1-C2-C5-C6 160°; C9-C10-C11-O12 89°; C10-C11-O13-H31 178°,12.9
4,C1-C2-C5-C6 41°; C9-C10-C11-O12 160°; C10-C11-O13-H31 2°,19.3
5,C1-C2-C5-C6 68°; C9-C10-C11-O12 110°; C10-C11-O13-H31 4°,20.2

O=C(NC1CNCCCNC1)N[C@H]1CCOC1:

conformer,shape,ΔE (kJ/mol)
1,O1-C2-N3-C4 -8°; C2-N3-C4-C5 163°; O1-C2-N12-C13 -14°; C2-N12-C13-C14 174°,0.0
2,O1-C2-N3-C4 -11°; C2-N3-C4-C5 162°; O1-C2-N12-C13 -13°; C2-N12-C13-C14 173°,1.9
3,O1-C2-N3-C4 12°; C2-N3-C4-C5 125°; O1-C2-N12-C13 11°; C2-N12-C13-C14 170°; hydrogen bond N3-H···N6 2.23 Å,4.7
4,O1-C2-N3-C4 -2°; C2-N3-C4-C5 -71°; O1-C2-N12-C13 167°; C2-N12-C13-C14 -55°; hydrogen bond N3-H···O16 2.03 Å,7.8
5,O1-C2-N3-C4 -156°; C2-N3-C4-C5 -79°; O1-C2-N12-C13 -9°; C2-N12-C13-C14 81°; hydrogen bond N12-H···N6 1.90 Å,8.6